Reaction enthalpies from bond strengths (calculated, gas phase, 298.15 K, bond dissociation enthalpies in kcal/mol, ±0.5 kcal/mol)

CSc1ccncc1CN + C → CN + CSc1ccncc1C
Broken: N-C in CSc1ccncc1CN 73.5, C-H in C 104.7
Formed: N-C in CN 84.2, C-H in CSc1ccncc1C 86.9
ΔH = 178.2 - 171.1 = 7.1 kcal/mol

Brc1ccnc(Br)n1 + N → Nc1ccnc(Br)n1 + Br
Broken: C-Br in Brc1ccnc(Br)n1 76.8, N-H in N 107.2
Formed: C-N in Nc1ccnc(Br)n1 109.0, Br-H in Br 87.2
ΔH = 184.0 - 196.2 = -12.2 kcal/mol